# Computed reaction energies (gas phase, 298.15 K, ±0.8 kcal/mol)

| reaction | ΔH (kcal/mol) | Gibbs energy of reaction (kcal/mol) |
| --- | --- | --- |
| COC(=O)c1cnc(C2CC2)cn1 + ClCl (chlorine) → COC(=O)c1cnc(C2(Cl)CC2)cn1 + Cl (hydrogen chloride) | -27.1 | -26.3 |
| COC(=O)c1cnc(C2CC2)cn1 + ClCl (chlorine) → COC(=O)c1ncc(C2CC2)nc1Cl + Cl (hydrogen chloride) | -23.7 | -23.3 |
| COC(=O)c1cnc(C2CC2)cn1 + [H][H] (hydrogen) → CCCc1cnc(C(=O)OC)cn1 | -34.0 | -26.3 |
| COC(=O)c1cnc(C2CC2)cn1 + O[N+](=O)[O-] (nitric acid) → COC(=O)c1ncc(C2CC2)nc1[N+](=O)[O-] + O (water) | -20.1 | -18.8 |
| COC(=O)c1cnc(C2CC2)cn1 + ClCl (chlorine) → COC(=O)c1cnc(C2CC2Cl)cn1 + Cl (hydrogen chloride) | -27.7 | -27.1 |
| COC(=O)c1cnc(C2CC2)cn1 + ClCl (chlorine) → COC(=O)c1cnc(C2CC2)c(Cl)n1 + Cl (hydrogen chloride) | -29.5 | -28.9 |
| COC(=O)c1cnc(C2CC2)cn1 + O (water) → CO (methanol) + O=C(O)c1cnc(C2CC2)cn1 | 2.6 | 1.7 |
| COC(=O)c1cnc(C2CC2)cn1 + C (methane) → COC=O (methyl formate) + Cc1cnc(C2CC2)cn1 | 5.3 | 2.6 |
| COC(=O)c1cnc(C=O)cn1 + O[N+](=O)[O-] (nitric acid) → COC(=O)c1cnc(C=O)c([N+](=O)[O-])n1 + O (water) | -20.2 | -18.8 |
| COC(=O)c1cnc(C=O)cn1 + CO (methanol) → COC(=O)c1cnc(C(O)OC)cn1 | -12.1 | 0.8 |
| COC(=O)c1cnc(C=O)cn1 + O (water) → CO (methanol) + O=Cc1cnc(C(=O)O)cn1 | 3.4 | 2.5 |
| COC(=O)c1cnc(C=O)cn1 + C#N (hydrogen cyanide) → COC(=O)c1cnc(C(O)C#N)cn1 | -11.8 | -0.5 |
| COC(=O)c1cnc(C=O)cn1 + O[N+](=O)[O-] (nitric acid) → COC(=O)c1ncc(C=O)nc1[N+](=O)[O-] + O (water) | -20.3 | -19.0 |
| COC(=O)c1cnc(C=O)cn1 + O (water) → COC(=O)c1cnc(C(O)O)cn1 | -6.9 | 4.5 |
| COC(=O)c1cnc(C=O)cn1 + CN (methylamine) → CN=Cc1cnc(C(=O)OC)cn1 + O (water) | -6.7 | -5.3 |
| COC(=O)c1cnc(C=O)cn1 + OO (hydrogen peroxide) → COC(=O)c1cnc(C(=O)O)cn1 + O (water) | -87.2 | -85.4 |
| COC(=O)c1cnc(CO)cn1 + ClCl (chlorine) → COC(=O)c1cnc(CO)c(Cl)n1 + Cl (hydrogen chloride) | -30.4 | -29.6 |
| COC(=O)c1cnc(CO)cn1 + ClCl (chlorine) → O=C(OCCl)c1cnc(CO)cn1 + Cl (hydrogen chloride) | -27.6 | -26.7 |
| COC(=O)c1cnc(CO)cn1 + O[N+](=O)[O-] (nitric acid) → COC(=O)c1ncc(CO)nc1[N+](=O)[O-] + O (water) | -20.7 | -19.4 |
| COC(=O)c1cnc(CO)cn1 + ClCl (chlorine) → COC(=O)c1cnc(C(O)Cl)cn1 + Cl (hydrogen chloride) | -32.5 | -31.6 |
| COC(=O)c1cnc(CO)cn1 + ClCl (chlorine) → COC(=O)c1ncc(CO)nc1Cl + Cl (hydrogen chloride) | -25.1 | -24.7 |
| COC(=O)c1cnc(CO)cn1 + O[N+](=O)[O-] (nitric acid) → COC(=O)c1cnc(CO)c([N+](=O)[O-])n1 + O (water) | -24.4 | -22.6 |